# Geometry, calculated (isolated molecules, Å, at the energy minimum)

## FC(F)(F)c1ccc(Br)o1, C5H2BrF3O

Rotational constants (GHz): 2.582, 0.416, 0.382

12
C5H2BrF3O
C -1.38 1.16 -0.13
H -2.13 1.86 -0.44
Br -2.11 0.96 2.70
C 0.34 -0.25 -0.09
H -0.16 0.69 -1.98
F 1.88 -1.09 -1.58
F 1.22 -2.42 -0.01
C -1.20 0.66 1.12
C 1.51 -1.14 -0.30
F 2.55 -0.79 0.45
O -0.16 -0.20 1.17
C -0.36 0.55 -0.93

## C#Cc1cccc(/C=C\CC=C)c1, C13H12

Rotational constants (GHz): 1.071, 0.596, 0.408

25
C13H12
H -1.01 -3.85 -1.75
H 2.39 -2.32 3.79
H -2.27 0.74 -1.80
H -0.04 3.44 2.35
H 0.17 0.14 0.91
H -1.19 2.68 1.11
H 1.29 2.77 -1.51
H 0.37 -4.09 0.29
C 0.76 2.13 -0.80
C 0.85 2.77 0.56
C 1.81 -2.22 2.91
C 0.03 -3.12 -0.03
C 0.37 -1.98 0.72
C 1.15 -2.11 1.91
H 1.32 1.19 -0.78
C -0.74 -2.98 -1.18
C -0.63 1.90 -1.30
H -1.78 -1.62 -2.48
C -0.07 -0.72 0.30
H 1.84 3.08 0.87
C -0.83 -0.57 -0.86
C -1.17 -1.72 -1.58
C -0.18 2.97 1.38
C -1.29 0.74 -1.34
H -1.14 2.77 -1.69

## O=C(O)[C@H]1CCCN[C@H]1Br, C6H10BrNO2

Rotational constants (GHz): 1.068, 0.950, 0.633

20
C6H10BrNO2
C -1.46 0.51 1.62
H -0.19 -1.73 -2.26
H 0.06 -0.92 1.41
C -0.94 -0.75 -0.49
N 1.74 0.23 -0.30
O -0.95 1.10 2.72
H 0.89 0.46 -2.22
H -1.45 0.03 -1.06
C 0.77 0.82 0.50
H 2.55 0.82 -0.41
C 1.28 -0.33 -1.57
H 0.63 -2.20 -0.77
H 2.14 -0.79 -2.06
Br -0.03 2.52 -0.35
H 1.19 1.24 1.41
C 0.19 -1.36 -1.31
O -2.64 0.47 1.40
H -1.69 -1.49 -0.23
C -0.38 -0.13 0.79
H -1.69 1.50 3.19

## O=C(O)[C@H]1CCCN[C@@H]1Br, C6H10BrNO2

Rotational constants (GHz): 1.071, 0.858, 0.532

20
C6H10BrNO2
C 0.50 -0.56 1.04
O -0.43 -2.73 -0.65
H -0.65 0.42 -2.05
H 0.68 0.74 2.57
H 0.24 2.26 -0.64
H -1.61 -0.17 -0.70
Br 2.04 -1.56 1.69
H -1.52 2.29 -0.60
C 0.35 -1.90 -1.04
O 1.18 -2.12 -2.08
H -0.36 -1.14 1.40
C -0.59 1.57 1.20
H 0.99 -3.01 -2.40
H 1.44 -0.08 -0.81
N 0.58 0.78 1.57
H -1.53 1.11 1.55
C -0.68 0.34 -0.96
C -0.64 1.72 -0.31
H -0.50 2.55 1.68
C 0.50 -0.52 -0.47

## CSc1nnnn1[Si@](C)(CS)CN(C)c1ccccc1F, C12H18FN5S2Si

Rotational constants (GHz): 0.307, 0.216, 0.183

39
C12H18FN5S2Si
H -1.21 -2.17 -1.65
H -2.32 3.53 -0.62
Si 2.10 -0.44 0.40
C -3.10 1.14 -2.90
N -0.15 -0.43 -1.21
S -1.20 -1.33 1.64
C 3.76 0.39 0.55
H -2.75 -0.61 3.33
H 2.94 2.53 1.13
C -2.09 0.23 -2.60
C -0.23 -1.73 -1.83
H 1.78 -0.23 -2.07
H 1.28 -2.75 0.75
H -3.80 0.91 -3.68
C -0.11 -0.14 2.28
N -0.34 0.60 3.35
C -2.24 -1.53 3.10
N 1.61 1.16 2.57
H -2.03 -0.69 -3.16
H -0.04 -1.70 -2.91
N 0.76 1.39 3.49
F -0.45 1.97 0.11
H 0.52 -2.38 -1.38
N 1.11 0.17 1.77
H 2.78 -2.73 -0.19
H 1.23 1.17 -1.19
C -3.19 2.34 -2.21
H 4.42 -0.07 -0.19
S 3.76 2.16 0.14
C -1.30 1.70 -0.91
H 2.82 -2.47 1.56
H -3.97 3.05 -2.44
C 2.25 -2.27 0.64
C 1.23 0.08 -1.18
C -2.28 2.62 -1.20
H 4.21 0.23 1.52
C -1.15 0.49 -1.59
H -2.95 -2.31 2.84
H -1.64 -1.84 3.95

## CC(C)(C)C1=C[C@H](c2ccc(N)cc2)C1, C14H19N

Rotational constants (GHz): 1.673, 0.255, 0.241

34
C14H19N
H 0.59 1.79 -3.28
C 0.01 0.89 -3.12
H -1.13 -1.09 -0.64
C 1.45 0.36 0.22
H -0.61 0.32 4.61
C -0.41 1.24 0.63
C -1.27 -0.95 -4.03
H 0.80 2.12 -0.97
C -0.67 0.61 3.56
H -0.14 -1.84 2.47
H 1.91 0.53 4.49
H -1.89 -1.11 -5.95
N -1.75 -1.67 -5.12
H 2.43 0.83 0.31
C -0.95 -0.72 -1.64
C 0.41 1.16 -0.64
H 2.72 0.53 2.92
H -2.06 -2.30 -2.56
H 0.82 -1.66 3.94
C -0.51 0.21 -4.21
H 1.57 -0.67 -0.10
C 1.82 0.83 3.44
H -0.34 0.58 -5.21
H -1.56 0.15 3.13
C 0.73 -1.35 2.90
H 1.61 -1.68 2.36
C 0.49 0.58 1.38
H 1.74 1.92 3.40
H -2.57 -2.22 -4.92
H -1.37 1.69 0.85
C 0.58 0.17 2.82
C -0.19 0.44 -1.82
H -0.79 1.70 3.52
C -1.48 -1.41 -2.72